## Computed geometry and vibrations (gas phase, Å, at the energy minimum)

### C[C@H]1C[C@@H](C)NC[C@H]1Nc1ccccc1CN, C14H23N3

Frequencies (harmonic, cm-1): 38, 45, 78, 118, 129, 156, 169, 183, 196, 227, 240, 256, 269, 292, 319, 348, 379, 391, 424, 458, 473, 479, 500, 527, 555, 599, 618, 667, 727, 747, 762, 790, 804, 835, 854, 869, 873, 880, 895, 941, 948, 951, 983, 986, 1003, 1016, 1038, 1042, 1059, 1074, 1083, 1129, 1146, 1149, 1166, 1173, 1178, 1196, 1215, 1230, 1241, 1282, 1291, 1294, 1306, 1314, 1344, 1355, 1365, 1368, 1378, 1389, 1403, 1405, 1414, 1422, 1424, 1481, 1484, 1488, 1490, 1501, 1505, 1509, 1511, 1513, 1519, 1567, 1638, 1650, 1658, 2974, 2998, 3005, 3010, 3012, 3027, 3027, 3030, 3053, 3057, 3092, 3102, 3103, 3105, 3128, 3165, 3183, 3205, 3212, 3483, 3494, 3507, 3582
Zero-point energy: 9.791 eV
Entropy at 298.15 K (vibrations below 60 cm^-1 counted as 60): 531.3 J/(mol K)
Rotational constants (GHz): 0.766, 0.292, 0.266

40
C[C@H]1C[C@@H](C)NC[C@H]1Nc1ccccc1CN C14H23N3
C -3.40 -0.88 1.97
H -3.04 -3.86 0.41
H 2.03 -0.53 1.09
C -2.31 -0.20 1.45
H 1.08 -2.38 0.05
H 0.52 2.16 -3.12
H -1.78 3.08 1.15
C -1.75 -2.17 0.16
C 4.10 0.93 0.48
C 2.09 1.21 -1.02
H 3.57 1.33 1.34
C -3.69 -2.20 1.60
H -2.90 2.18 0.38
H 4.59 1.75 -0.03
H -4.04 -0.38 2.68
H 3.67 -0.21 -1.29
H -0.23 -1.23 -1.78
N -0.38 -0.14 0.02
C 0.41 -0.66 -1.09
C 1.51 -1.58 -0.55
N -1.98 2.15 0.81
C -1.99 1.19 1.92
H -2.69 1.46 2.72
H -1.11 -2.69 -0.54
N 2.50 -0.89 0.26
H -0.71 0.90 -3.06
C -2.84 -2.83 0.70
C 0.03 1.44 -2.47
H 1.59 0.00 -2.70
H -4.54 -2.71 2.02
H 4.85 0.23 0.84
C 3.12 0.23 -0.45
H 2.59 1.97 -1.62
C 1.05 0.48 -1.87
C -1.47 -0.85 0.52
H -0.50 2.00 -1.70
H -0.58 0.85 -0.02
H 1.59 1.73 -0.19
H -0.99 1.20 2.35
H 2.03 -2.05 -1.40

### C[C@H]1C[C@@H](C)NC[C@@H]1Nc1ccccc1CN, C14H23N3

Frequencies (harmonic, cm-1): 41, 45, 65, 118, 127, 150, 160, 184, 204, 223, 236, 259, 272, 302, 320, 337, 380, 389, 414, 459, 460, 472, 489, 530, 547, 582, 610, 633, 690, 746, 760, 776, 785, 815, 854, 867, 878, 881, 904, 934, 948, 978, 983, 986, 1003, 1020, 1041, 1061, 1073, 1095, 1108, 1124, 1140, 1156, 1172, 1175, 1179, 1196, 1215, 1224, 1234, 1284, 1292, 1295, 1304, 1327, 1336, 1351, 1361, 1365, 1374, 1381, 1400, 1406, 1414, 1422, 1424, 1477, 1484, 1488, 1494, 1502, 1504, 1509, 1510, 1511, 1517, 1567, 1638, 1650, 1658, 2946, 2991, 2999, 3008, 3011, 3026, 3030, 3034, 3054, 3055, 3093, 3099, 3104, 3112, 3130, 3165, 3181, 3203, 3210, 3487, 3495, 3516, 3584
Zero-point energy: 9.782 eV
Entropy at 298.15 K (vibrations below 60 cm^-1 counted as 60): 535.3 J/(mol K)
Rotational constants (GHz): 0.868, 0.258, 0.217

40
C[C@H]1C[C@@H](C)NC[C@@H]1Nc1ccccc1CN C14H23N3
H -0.59 -1.69 -4.29
N -2.89 0.15 1.00
C -0.09 -1.14 -2.29
N 3.56 -0.60 0.05
C -0.49 0.25 0.25
N 0.65 -0.59 -0.02
H 1.52 -0.29 0.41
C -2.62 1.15 2.04
C -1.44 2.05 1.69
C 0.95 2.21 0.95
H -1.71 2.67 0.84
C 3.12 -1.93 -0.41
H 0.13 0.69 2.23
H 1.12 2.94 1.74
H -0.77 0.82 -0.65
C 2.09 -1.82 -1.50
H -2.37 0.58 2.94
C 2.33 -2.40 -2.74
C -3.88 1.95 2.29
H -1.93 -1.33 -0.12
H -3.24 0.62 0.18
H 3.94 -2.56 -0.75
H -1.04 -0.65 -2.13
H 0.67 2.76 0.04
H 3.99 -0.10 -0.73
H -1.23 2.72 2.53
H 1.58 -2.83 -4.71
C 1.38 -2.36 -3.76
H -1.39 -1.19 1.54
C -1.69 -0.61 0.66
H 4.26 -0.69 0.77
H -3.73 2.68 3.08
H 1.89 1.69 0.76
C 0.87 -1.16 -1.26
C 0.17 -1.73 -3.52
C -0.17 1.26 1.35
H 3.28 -2.90 -2.90
H 2.66 -2.42 0.46
H -4.17 2.50 1.39
H -4.71 1.30 2.57